# Computed enthalpies of isomers (gas phase, 298.15 K, machine-learned potential, ±1.1 kJ/mol)

## C7H9NO3S

isomer: ΔH relative to the lowest isomer listed (kJ/mol)
CS(=O)(=O)CC(=O)/C=C/CC#N: 0
CS(=O)(=O)CC(=O)/C=C\CC#N: 8

## C9H18O3S3

CS(=O)(=O)[C@]1(S)CCCC[C@@H](CCO)S1: 0
CS(=O)(=O)[C@]1(S)CCCC[C@H](CCO)S1: 0

## C14H22F3NO2S

NC[C@]12C[C@H]3CCCS[C@@H]3C[C@]1(OC(F)(F)F)CCCO2: 0
NC[C@]12C[C@H]3CCCS[C@H]3C[C@@]1(OC(F)(F)F)CCCO2: 9
NC[C@]12C[C@H]3CCCS[C@@H]3C[C@@]1(OC(F)(F)F)CCCO2: 14
NC[C@]12C[C@H]3CCCS[C@H]3C[C@]1(OC(F)(F)F)CCCO2: 27

## C8H16BBrN2O4

COC(=O)[C@H]1CN[C@@H](Br)C[C@@H]1CNB(O)O: 0
COC(=O)[C@H]1CN[C@H](Br)C[C@H]1CNB(O)O: 19
COC(=O)[C@H]1CN[C@H](Br)C[C@@H]1CNB(O)O: 30
COC(=O)[C@H]1CN[C@@H](Br)C[C@H]1CNB(O)O: 41